**Heats of reaction (calculated, gas phase, 298.15 K, ±0.03 eV)**

reaction: heat of reaction (eV); Gibbs energy of reaction (eV)
CC(C)(C)c1ccnc(Cl)c1O + Cl (hydrogen chloride) = CC(C)(C)c1ccncc1O + ClCl (chlorine): 1.440; 1.408
CC(C)(CCl)c1ccncc1O + Cl (hydrogen chloride) = CC(C)(C)c1ccncc1O + ClCl (chlorine): 1.252; 1.229
CC(C)(C)c1c(O)cncc1Cl + Cl (hydrogen chloride) = CC(C)(C)c1ccncc1O + ClCl (chlorine): 0.886; 0.858
CC(C)C (isobutane) + Cc1ccncc1O = CC(C)(C)c1ccncc1O + C (methane): -0.067; 0.049
CC(C)(C)c1ccnc([N+](=O)[O-])c1O + O (water) = CC(C)(C)c1ccncc1O + O[N+](=O)[O-] (nitric acid): 1.433; 1.349
CC(C)(C)c1c(O)cncc1[N+](=O)[O-] + O (water) = CC(C)(C)c1ccncc1O + O[N+](=O)[O-] (nitric acid): 0.860; 0.799